Distorted molecules: computed positions (Å) and forces (kcal/mol/Å, ±0.2); atoms in the order of the SMILES, hydrogens last

## CS[C@H](O)/C=C/C(=O)N(C)C

Energy above the relaxed shape: 10.6 kcal/mol

atom x y z Fx Fy Fz
C1 -0.946 2.982 -1.520 -20.4 34.8 -18.6
S2 -2.549 2.205 -1.912 11.7 3.6 9.3
C3 -2.496 0.837 -0.701 -4.3 -5.3 -7.3
O4 -2.573 1.247 0.626 -41.6 45.4 16.1
C5 -1.248 0.041 -0.863 -34.2 6.6 -19.5
C6 -0.324 -0.123 0.039 30.9 -8.3 23.2
C7 0.917 -0.891 -0.294 -37.2 13.8 82.1
O8 1.254 -1.032 -1.404 31.4 -12.4 -112.5
N9 1.651 -1.392 0.723 15.0 -9.7 49.2
C10 2.882 -2.118 0.429 -19.1 18.1 -33.3
C11 1.191 -1.587 2.113 -52.7 0.4 -42.0
H12 -0.140 2.379 -1.867 13.0 -9.5 -4.8
H13 -0.849 3.211 -0.473 -1.8 -4.1 9.1
H14 -0.945 3.970 -2.057 0.4 -23.5 8.5
H15 -3.385 0.250 -0.990 7.5 0.1 1.5
H16 -3.306 1.946 0.694 37.8 -36.8 -4.5
H17 -1.139 -0.407 -1.815 5.1 -9.6 -20.3
H18 -0.417 0.319 0.997 -3.7 8.2 15.8
H19 3.578 -1.960 1.207 15.6 0.6 20.6
H20 2.710 -3.161 0.244 -4.5 -15.9 5.8
H21 3.286 -1.739 -0.505 1.5 4.0 1.3
H22 1.023 -2.645 2.264 3.3 -7.9 5.1
H23 1.846 -1.210 2.837 27.8 13.1 18.8
H24 0.195 -1.113 2.264 18.6 -5.8 -3.7

## CC(=O)C/C=C/C=C/F

Energy above the relaxed shape: 241.4 kcal/mol

atom x y z Fx Fy Fz
C1 -2.430 -0.735 0.777 -4.4 -83.7 47.2
C2 -2.278 0.685 0.577 609.1 -453.3 319.9
O3 -2.953 1.312 0.210 -556.4 522.8 -308.2
C4 -0.736 1.244 1.142 31.1 -405.5 -98.7
C5 0.164 0.830 -0.323 -428.9 328.0 68.3
C6 1.061 0.166 -0.211 445.8 -355.6 4.5
C7 2.025 -0.007 -1.419 145.5 -250.3 365.8
C8 3.157 -1.009 -1.237 -108.6 119.8 -85.9
F9 3.908 -1.195 -2.353 1.0 -3.3 12.7
H10 -3.391 -1.036 0.502 -41.8 -5.2 -19.7
H11 -2.468 -0.928 1.864 6.7 9.2 -3.1
H12 -1.818 -1.570 0.437 19.6 20.3 -10.6
H13 -0.831 2.104 1.239 -19.6 321.5 44.0
H14 -0.242 0.546 1.961 -27.3 44.3 -35.4
H15 -0.159 1.425 -1.144 2.2 8.2 -13.6
H16 1.326 -0.659 0.612 -14.1 56.5 -28.0
H17 1.829 0.358 -2.184 -61.6 137.5 -289.7
H18 3.473 -1.624 -0.454 1.6 -10.9 30.5

## C/N=C(/C[Si](C)(C)C)N(C)C

Energy above the relaxed shape: 147.9 kcal/mol

atom x y z Fx Fy Fz
C1 -0.038 -0.970 2.764 -64.1 -56.1 51.4
N2 0.107 -0.775 1.360 34.5 23.7 25.3
C3 -0.633 0.043 0.781 -71.9 -10.6 -126.5
C4 -0.408 0.162 -1.010 82.2 -249.0 133.7
Si5 1.395 -0.343 -1.446 -13.7 1.5 61.9
C6 1.777 -2.125 -1.128 -19.5 44.4 -83.6
C7 1.365 -0.101 -3.205 98.7 122.7 -19.1
C8 2.602 0.741 -0.430 -3.9 -20.2 -73.3
N9 -2.024 0.586 1.207 208.7 -161.5 39.3
C10 -1.774 1.536 2.090 -10.7 -121.7 226.4
C11 -2.864 0.810 0.269 -189.2 -43.0 -97.1
H12 0.413 -1.962 3.084 -9.8 27.2 -13.2
H13 -1.204 -1.055 3.020 51.0 2.8 -8.2
H14 0.335 -0.232 3.494 5.0 3.2 -20.7
H15 -1.116 -0.493 -1.472 -11.2 -10.1 -3.1
H16 -0.621 1.022 -1.139 -59.0 256.8 -52.4
H17 2.690 -2.392 -1.561 34.0 -8.5 -18.0
H18 1.030 -2.739 -1.554 -22.2 -13.5 -29.7
H19 1.737 -2.482 -0.227 5.7 -28.5 129.4
H20 1.009 1.042 -3.334 26.2 -48.6 3.8
H21 0.639 -0.554 -3.700 -67.8 -60.5 -50.3
H22 2.407 -0.202 -3.723 -45.6 3.3 16.1
H23 2.363 1.749 -0.636 -15.1 30.4 15.0
H24 2.601 0.389 0.547 -1.8 -1.5 42.2
H25 3.593 0.691 -0.862 10.6 -12.0 0.7
H26 -2.657 1.593 2.747 2.6 9.5 7.8
H27 -0.864 1.324 2.824 -44.5 4.3 -37.0
H28 -1.632 2.369 1.757 40.0 224.6 -94.0
H29 -2.660 1.657 -0.326 -7.2 31.7 -22.5
H30 -3.117 -0.111 -0.447 21.9 42.9 34.4
H31 -3.900 0.858 0.874 35.9 16.3 -38.8

## CS(=O)(=O)[C@H](O)/C=C/C=O

Energy above the relaxed shape: 28.8 kcal/mol

atom x y z Fx Fy Fz
C1 1.447 -1.146 -0.926 56.0 45.3 -93.0
S2 0.136 -0.425 -1.846 -70.4 -73.3 -44.6
O3 -0.963 -1.482 -2.030 78.4 70.4 10.7
O4 0.657 0.311 -2.994 -6.6 -19.3 27.2
C5 -0.544 0.790 -0.781 -7.2 23.8 13.2
O6 0.409 1.792 -0.606 -11.6 -14.0 53.1
C7 -0.961 0.220 0.513 -30.0 -39.4 54.2
C8 -0.431 0.572 1.728 7.2 -0.6 -44.9
C9 -0.800 -0.087 2.995 -116.8 -69.5 -170.1
O10 -0.448 0.204 4.023 71.5 48.5 171.4
H11 2.226 -0.395 -0.729 -14.4 -2.3 8.9
H12 1.922 -1.783 -1.686 -5.4 -1.4 2.5
H13 1.153 -1.723 -0.170 -31.0 -42.7 71.7
H14 -1.424 1.147 -1.318 -3.2 -0.4 -5.1
H15 0.639 2.106 -1.441 15.1 20.3 -51.4
H16 -1.806 -0.604 0.480 43.3 39.7 -0.9
H17 0.343 1.341 1.791 -5.5 -4.4 -1.8
H18 -1.667 -0.892 2.863 30.7 19.5 -1.0

## C=C[C@H](Br)C[C@@H](C=C)c1ccc([N+](=O)[O-])cc1

Energy above the relaxed shape: 67.3 kcal/mol

atom x y z Fx Fy Fz
C1 4.931 0.089 -0.114 -75.7 29.9 -11.1
C2 3.829 0.641 0.464 18.4 6.5 17.9
C3 2.583 1.018 -0.327 43.4 27.3 92.8
Br4 2.399 3.042 -0.076 2.3 -18.7 -9.4
C5 1.420 0.380 0.322 -20.8 -59.3 -90.9
C6 0.151 0.670 -0.533 -12.1 -84.9 15.3
C7 0.203 0.203 -1.979 21.2 -135.6 144.9
C8 0.249 0.940 -2.965 3.7 172.6 -145.5
C9 -1.044 -0.038 0.138 -35.4 39.0 18.3
C10 -1.093 -1.438 0.373 -160.3 196.8 57.5
C11 -2.224 -1.962 0.909 -50.1 -75.6 32.9
C12 -3.338 -1.234 1.320 86.8 98.7 -45.8
N13 -4.447 -1.792 1.926 -6.8 -24.4 -12.6
O14 -4.427 -2.991 2.039 -4.1 -47.0 14.1
O15 -5.379 -1.099 2.216 -34.5 33.2 16.8
C16 -3.271 0.212 1.091 -65.9 -51.8 42.4
C17 -2.192 0.813 0.561 62.1 -45.8 -29.3
H18 4.895 -0.084 -1.192 10.9 -1.5 9.3
H19 5.740 -0.090 0.499 40.7 -15.9 16.9
H20 3.814 0.853 1.613 -1.5 -8.6 -53.0
H21 2.718 0.821 -1.333 -1.0 -3.7 -46.7
H22 1.242 0.607 1.315 -0.7 14.6 43.9
H23 1.633 -0.745 0.218 -7.6 30.9 9.6
H24 0.019 1.681 -0.537 -15.2 63.7 2.1
H25 0.340 -0.920 -2.082 -11.2 30.1 -0.2
H26 0.259 2.148 -2.831 -3.8 -68.9 -7.6
H27 0.280 0.617 -4.020 1.7 1.5 18.2
H28 -0.420 -1.927 0.020 179.5 -141.6 -84.1
H29 -2.330 -3.077 1.052 8.6 30.8 -4.9
H30 -4.191 0.733 1.433 21.6 -0.8 -10.0
H31 -2.201 1.868 0.385 5.7 8.6 -2.0

## CS[C@H]1C[C@H]1C(F)(F)F

Energy above the relaxed shape: 30.4 kcal/mol

atom x y z Fx Fy Fz
C1 -1.125 2.327 0.421 61.3 -69.1 -36.1
S2 0.497 1.388 1.063 -37.6 19.1 -33.6
C3 0.819 0.372 -0.387 -14.2 20.5 57.4
C4 1.683 -0.753 -0.137 -19.7 -28.9 -72.1
C5 0.253 -0.997 -0.589 5.7 41.4 36.8
C6 -0.757 -1.597 0.281 -3.9 -25.0 33.4
F7 -2.021 -1.053 0.117 43.8 -12.8 24.9
F8 -0.350 -1.665 1.676 -38.4 6.9 -76.9
F9 -0.862 -2.870 -0.172 -9.7 5.5 23.9
H10 -1.263 2.964 1.211 -22.2 37.5 34.0
H11 -1.827 1.536 0.227 -13.4 -1.4 14.7
H12 -0.922 2.753 -0.558 7.8 12.4 7.8
H13 1.083 0.867 -1.254 1.3 28.0 -35.7
H14 2.336 -1.018 -0.921 23.7 -1.0 -11.5
H15 1.913 -1.138 0.760 16.2 -18.0 73.9
H16 0.006 -1.195 -1.574 -0.9 -15.0 -41.0

## C#C/C=C\[C@H]1C[C@@H]1c1ccc(Cl)cc1

Energy above the relaxed shape: 14.1 kcal/mol

atom x y z Fx Fy Fz
C1 -2.045 0.728 3.733 -21.5 55.8 15.6
C2 -1.556 -0.320 3.465 7.0 -21.2 -17.7
C3 -1.072 -1.554 3.056 49.6 -63.1 -6.0
C4 -0.077 -1.768 2.113 -44.8 -19.5 34.1
C5 0.426 -0.726 1.279 20.8 23.9 -10.5
C6 1.860 -0.828 0.754 18.9 24.8 13.1
C7 0.740 -0.989 -0.157 -13.4 -27.0 -46.4
C8 0.437 0.045 -1.216 -57.7 -32.2 12.3
C9 -0.925 0.143 -1.656 -20.2 -21.4 25.4
C10 -1.326 1.042 -2.635 86.0 -10.1 27.9
C11 -0.289 1.816 -3.159 -19.3 20.8 -25.3
Cl12 -0.728 3.012 -4.387 4.8 -8.2 8.1
C13 1.033 1.717 -2.787 -16.6 14.2 -11.6
C14 1.373 0.828 -1.816 46.3 -17.4 25.5
H15 -2.430 1.693 3.978 0.9 -5.5 0.0
H16 -1.349 -2.426 3.691 1.1 15.9 -15.1
H17 0.294 -2.800 1.929 -8.9 18.7 6.1
H18 0.081 0.278 1.465 -1.5 1.4 5.0
H19 2.458 -1.669 1.047 0.2 -6.1 1.3
H20 2.418 0.111 0.678 -5.3 -8.6 4.6
H21 0.554 -2.038 -0.488 0.7 22.0 5.2
H22 -1.753 -0.494 -1.175 36.7 20.1 -14.5
H23 -2.287 1.134 -2.949 -57.4 6.3 -18.9
H24 1.761 2.359 -3.211 10.4 10.2 -10.7
H25 2.427 0.706 -1.495 -16.9 5.9 -7.5

## C=CCON=O

Energy above the relaxed shape: 15.5 kcal/mol

atom x y z Fx Fy Fz
C1 -0.863 1.131 -0.809 0.1 0.3 0.3
C2 -1.100 -0.041 -0.228 -10.0 -2.2 5.7
C3 -0.047 -0.992 0.242 -39.9 -27.6 -36.0
O4 1.167 -0.666 -0.281 64.0 46.1 58.7
N5 1.801 0.124 1.092 55.4 10.3 -53.0
O6 2.866 0.556 0.870 -53.8 -21.0 15.1
H7 0.145 1.476 -0.992 0.3 -0.7 -0.6
H8 -1.678 1.766 -1.120 -0.2 0.4 -0.2
H9 -2.119 -0.371 -0.064 -1.9 1.9 0.3
H10 -0.129 -1.157 1.318 11.3 2.9 2.1
H11 -0.146 -1.956 -0.255 -25.5 -10.3 7.5